Vibrations of COC(=O)Cc1cnnc(B(O)O)n1, C6H8BN3O4, computed (isolated molecules, harmonic):

Vibrational wavenumbers, cm⁻¹: 20, 27, 59, 97, 124, 137, 148, 171, 217, 265, 285, 333, 366, 397, 457, 494, 577, 588, 618, 631, 666, 689, 716, 764, 828, 906, 916, 941, 974, 1008, 1036, 1049, 1069, 1092, 1171, 1186, 1201, 1216, 1238, 1267, 1325, 1375, 1408, 1453, 1464, 1481, 1498, 1508, 1511, 1576, 1596, 1798, 3058, 3071, 3138, 3156, 3189, 3209, 3812, 3832
Zero-point energy: 100.6 kcal/mol
Entropy at 298.15 K (vibrations below 60 cm^-1 counted as 60): 485.6 J/(mol K)
Rotational constants (GHz): 1.566, 0.320, 0.283